Proton affinities of CC(=O)Nc1ccncc1C(N)=O (calculated, isolated molecules, 298.15 K, ±2 kJ/mol)

ion formed: atom; proton affinity (kJ/mol)
CC(=O)Nc1cc[nH+]cc1C(N)=O: N; 950
CC(=O)Nc1ccncc1C(N)=[OH+]: O; 899
CC(=[OH+])Nc1ccncc1C(N)=O: O; 889